## Isomers, calculated (isolated molecules, 298.15 K)

### C8H12OS (±0.5 kcal/mol)

isomer,relative enthalpy (kcal/mol)
C=C(C)C(=S)CCC(C)=O,0.0
C=CCCC(=S)CC(C)=O,5.5
CSC(=C=O)CC1CCC1,19.8
S=C(CC1CCC1)[C@H]1CO1,38.6

### C9H10ClN3 (±0.6 kcal/mol)

isomer,relative enthalpy (kcal/mol)
CN(C)c1nc2ccc(Cl)cc2[nH]1,0.0
CN(C)c1ccc2nc(Cl)[nH]c2c1,9.4
N#C[C@](N)(CN)c1ccc(Cl)cc1,9.7
N#C[C@](N)(CCCl)c1ccncc1,14.6

### C10H12N4S (±0.7 kcal/mol)

isomer,relative enthalpy (kcal/mol)
Cc1cc(N)cc(N(C)c2cnsn2)c1,0.0
CNc1nsnc1CNc1ccccc1,1.2
CN[C@H](Nc1cccs1)c1cncnc1,19.7
Sc1cncn1CCCc1cccnn1,24.9
CC(C)CSc1cc2nnccc2nn1,46.2

### C11H20N5O3PS3 (±0.3 kcal/mol)

isomer,relative enthalpy (kcal/mol)
CO[C@H]1[C@H](/N=N/CSc2c[nH]nn2)SC[C@@]1(P(C)C)S(C)(=O)=O,0.0
CO[C@H]1[C@@H](/N=N/CSc2c[nH]nn2)SC[C@]1(P(C)C)S(C)(=O)=O,1.3
CO[C@H]1[C@@H](/N=N/CSc2c[nH]nn2)SC[C@@]1(P(C)C)S(C)(=O)=O,1.9

### C4H8FNOS (±0.18 kcal/mol)

isomer,relative enthalpy (kcal/mol)
ON[C@H]1CS[C@@H](F)C1,0.0
ON[C@H]1CS[C@H](F)C1,1.2

### C12H22 (±0.2 kcal/mol)

isomer,relative enthalpy (kcal/mol)
C/C(=C\C(C)(C)C)C1CCCC1,0.0
C/C(=C/C(C)(C)C)C1CCCC1,0.1

### C12H15FO2 (±0.2 kcal/mol)

isomer,relative enthalpy (kcal/mol)
C#CCOC(=O)[C@]12CCC[C@H]1CC[C@H]2F,0.0
C#CCOC(=O)[C@]12CCC[C@H]1CC[C@@H]2F,0.1
C#CCOC(=O)[C@]12CCC[C@@H]1CC[C@H]2F,10.6
C#CCOC(=O)[C@]12CCC[C@@H]1CC[C@@H]2F,12.8

### C13H25N7O (±0.3 kcal/mol)

isomer,relative enthalpy (kcal/mol)
CC(C)(CNN)O/N=C\c1nnc(C[C@H]2CCCCN2)[nH]1,0.0
CC(C)(CNN)O/N=C/c1nnc(C[C@H]2CCCCN2)[nH]1,0.1